## Computed electron affinities of radicals (isolated molecules, 298.15 K, ±0.4 kcal/mol)

radical,anion,electron affinity (kcal/mol)
CSS[CH]C(C)=O,CSS[CH-]C(C)=O,53.7
[CH2]C(=O)CSSC,[CH2-]C(=O)CSSC,52.8